Geometry and vibrations, computed (isolated molecules, Å, at the energy minimum)

**C=C[C@H](C#N)N/C=C\CCl, C7H9ClN2**

Harmonic vibrations (cm^-1): 29, 42, 78, 95, 142, 157, 228, 240, 294, 367, 402, 487, 552, 589, 638, 642, 681, 731, 762, 883, 941, 947, 970, 990, 1011, 1017, 1116, 1144, 1185, 1218, 1276, 1288, 1319, 1329, 1354, 1425, 1457, 1497, 1510, 1695, 1708, 2286, 3048, 3085, 3155, 3167, 3181, 3184, 3221, 3251, 3532
Zero-point energy: 392 kJ/mol
Entropy at 298.15 K (vibrations below 60 cm^-1 counted as 60): 440.2 J/(mol K)
Rotational constants (GHz): 1.697, 0.590, 0.572

19
C=C[C@H](C#N)N/C=C\CCl
H -4.143 -0.540 0.279
H -3.034 -0.377 1.751
N 0.158 -0.221 -0.359
H -0.356 -2.115 0.261
H 3.483 0.310 -0.486
H -0.146 0.744 -0.342
C -0.698 -1.090 0.426
C -3.151 -0.609 0.701
C -2.119 -0.971 -0.054
H 2.917 2.342 -1.663
Cl 1.169 2.923 -0.201
C 1.533 -0.379 -0.230
H 1.849 -1.312 0.218
C 2.054 1.790 -1.310
N -0.490 -0.613 3.011
C 2.437 0.519 -0.642
H -2.243 -1.193 -1.106
C -0.588 -0.832 1.880
H 1.367 1.625 -2.137

**CN(/C=C\CF)CS, C5H10FNS**

Harmonic vibrations (cm^-1): 40, 77, 92, 147, 223, 259, 268, 316, 345, 442, 448, 580, 660, 689, 754, 793, 846, 955, 973, 996, 1038, 1076, 1113, 1153, 1214, 1265, 1294, 1308, 1323, 1396, 1432, 1462, 1469, 1486, 1509, 1527, 1540, 1694, 2701, 3018, 3076, 3089, 3096, 3141, 3143, 3151, 3152, 3192
Zero-point energy: 389 kJ/mol
Entropy at 298.15 K (vibrations below 60 cm^-1 counted as 60): 405.1 J/(mol K)
Rotational constants (GHz): 3.636, 0.767, 0.734

18
CN(/C=C\CF)CS
C -1.224 0.414 0.765
H 0.751 -0.315 -1.887
H -2.508 -1.019 -1.005
H -2.311 0.452 0.726
S -1.163 -2.778 -0.195
C 0.573 0.091 -0.898
H 1.112 0.740 1.806
H -1.156 -1.306 -2.109
H -0.848 1.416 0.951
H 2.515 0.753 -0.892
C -1.433 -1.181 -1.066
N -0.742 -0.053 -0.519
C 1.620 0.683 -0.290
F 1.204 2.606 1.074
H -0.936 -0.250 1.584
H 2.723 1.341 1.402
C 1.690 1.287 1.067
H 0.132 -2.881 -0.516